## Calculated electron affinities of radicals (isolated molecules, 298.15 K, from a machine-learned potential, ±0.4 kcal/mol)

radical	anion	electron affinity (kcal/mol)
[CH2]C(=O)C#N	[CH2-]C(=O)C#N	65.6